# Geometry, calculated (isolated molecules, Å, at the energy minimum)

23
C9H10N2O2
H -3.70 0.86 1.28
C -2.49 0.42 -0.29
H -2.44 -0.66 -0.22
H 3.04 0.62 1.70
C 0.31 -0.88 -0.58
H 1.66 -2.54 -0.81
C 0.09 0.37 0.00
N -3.61 1.10 0.30
C -1.92 1.04 -1.52
C 2.26 0.22 1.07
H -0.44 -1.31 -1.23
O 3.83 -2.83 0.15
C 1.48 -1.58 -0.36
H -2.38 1.95 -1.87
H -1.51 0.39 -2.28
N 3.69 -1.75 0.71
C 1.08 0.91 0.83
H -1.21 2.09 0.28
C -1.16 1.13 -0.21
H -4.47 0.84 -0.16
H 0.93 1.87 1.29
O 4.51 -1.24 1.46
C 2.44 -1.02 0.47
SMILES: N[C@H]1C[C@@H]1c1ccc([N+](=O)[O-])cc1

30
C11H15NO3
H 0.89 3.30 -1.51
C 0.66 -1.60 0.86
H 1.06 2.27 1.68
C -0.09 -0.55 0.34
H 1.11 1.23 -3.80
H 0.62 -3.50 1.85
C 1.11 1.50 -2.75
H 1.39 3.62 -3.26
H 2.38 1.20 -0.64
C -1.48 -0.61 0.42
H -0.49 3.13 1.48
H 0.79 -0.50 -2.14
O 2.38 2.00 -2.31
C 0.02 2.17 1.37
H -3.19 -1.72 1.07
H -2.92 -3.68 2.46
H -1.44 -4.37 2.75
C 0.03 -2.69 1.45
H -0.65 0.50 -2.11
C -1.36 -2.75 1.54
H 1.73 -1.56 0.80
O 1.92 0.64 0.01
C 0.57 0.63 -0.36
O -0.07 1.84 -0.01
C 1.28 2.92 -2.44
C 0.41 0.49 -1.87
N -2.00 -3.86 2.08
H -0.47 1.42 1.99
C -2.11 -1.69 1.01
H -2.07 0.21 0.03
SMILES: CO[C@](O)(C[C@H]1CO1)c1ccc(N)cc1

35
C10H19NO2S3
H 0.00 -2.53 1.01
O 3.65 0.60 0.71
H -2.42 1.75 0.72
H -1.43 0.07 -2.89
C -2.59 0.68 0.85
H 1.82 1.00 -1.83
H -0.67 1.13 4.01
C 0.68 0.16 1.34
H 1.64 -0.11 1.78
C -0.56 -0.27 -2.33
C -1.07 1.48 3.06
C -1.88 -0.14 -0.24
H -1.56 2.43 3.22
N 3.24 0.45 -0.43
S 0.25 1.83 1.88
S -2.27 0.22 2.57
O 3.87 -0.09 -1.34
H -0.08 -0.50 1.74
C 1.87 0.94 -0.74
C 1.23 -1.46 -0.44
H -3.66 0.51 0.73
H 0.87 -3.54 -0.12
S -0.74 2.20 -1.20
C -0.58 0.36 -0.93
H 0.33 -0.01 -2.89
C 0.32 -2.61 -0.02
H -0.57 -2.70 -0.64
H 2.16 -1.58 0.11
H 1.50 -1.57 -1.50
H -2.60 -0.24 -1.05
H -1.71 -1.15 0.14
H -0.62 -1.36 -2.26
H -0.97 2.11 -2.52
C 0.77 0.00 -0.18
H 1.80 1.93 -0.31
SMILES: CC[C@]1(C[N+](=O)[O-])CSCSCC[C@@]1(C)S

21
C10H8FNO
C 2.04 0.33 0.07
O -0.13 0.30 -3.55
H -1.45 0.62 2.75
H 1.91 0.26 -2.05
N 2.74 0.55 3.54
H -0.14 1.26 -3.43
C -0.62 -0.19 0.10
C 2.17 0.41 2.54
C -1.15 -0.24 2.15
C -1.95 -0.42 0.81
H -1.12 -1.13 2.79
C 1.43 0.23 1.33
C -0.77 -0.28 -2.43
C 0.07 -0.03 1.29
H -2.71 0.34 0.63
F 3.35 0.58 0.02
H -0.84 -1.35 -2.66
C -0.02 -0.09 -1.14
H -2.39 -1.41 0.67
C 1.36 0.17 -1.13
H -1.79 0.09 -2.31
SMILES: N#Cc1c(F)cc(CO)c2c1CC2

30
C12H14O3S
C 1.47 0.74 0.41
C 2.36 -1.50 0.38
C -1.43 -0.44 0.98
H -4.50 1.05 -0.20
C 0.11 -1.10 -0.66
O -1.43 2.63 0.35
H -3.01 0.92 -1.21
C 3.51 -1.06 1.01
C 1.34 -0.61 0.07
H -1.12 -1.35 1.50
C -2.20 0.47 1.58
O -3.46 2.69 1.79
H 2.25 -2.55 0.12
C 3.65 0.28 1.35
H 4.54 0.63 1.85
O -1.04 -0.32 -0.30
H 4.30 -1.76 1.25
S -2.62 2.00 0.84
H 2.72 2.22 1.32
H -0.08 -2.15 -0.41
H 0.09 -3.00 -2.62
C 0.26 -0.96 -2.14
H 0.67 1.43 0.20
C 2.63 1.18 1.05
H -2.57 0.32 2.59
H 0.38 -1.86 -4.04
H -3.86 2.49 -1.04
H 0.41 0.05 -2.50
C 0.24 -1.99 -2.98
C -3.61 1.56 -0.55
SMILES: C=C[C@H](O/C=C\S(C)(=O)=O)c1ccccc1

46
C15H26N2O3
H -3.87 -3.14 0.31
H -4.67 -1.60 -1.31
C -3.56 1.35 -0.64
C 6.61 -0.44 -1.89
C 3.72 0.24 0.27
H -3.34 -1.61 2.04
H -4.45 -0.14 0.56
C -2.36 -0.23 0.72
C 3.00 1.42 -0.48
H 2.74 -1.68 0.65
C 4.60 -0.50 -0.70
N 0.11 -0.32 0.75
O -4.06 2.87 1.15
C -1.07 -0.17 -0.11
H 2.41 -0.42 1.86
H -2.19 2.78 0.29
H 1.43 1.76 0.77
H 6.87 -1.45 -1.59
H 1.34 -0.55 -0.97
H -2.30 -3.00 -0.45
H -4.53 1.77 -0.91
C -3.66 -1.36 -0.98
C 2.57 -0.62 0.80
O 5.75 0.16 -0.91
H 3.12 1.30 -1.55
C -3.61 -0.08 -0.15
C -2.58 -1.64 1.26
H -1.53 1.31 2.05
H 0.12 -1.24 1.16
H -1.69 -2.12 1.69
O 4.30 -1.52 -1.28
C -3.11 -2.42 0.02
H -3.74 3.28 1.96
C -3.00 2.10 0.59
H 3.41 2.39 -0.21
H -0.98 0.80 -0.60
H -1.08 -0.93 -0.90
H -3.22 0.88 2.35
H 7.48 0.19 -1.93
H 6.11 -0.48 -2.86
H -2.89 1.46 -1.50
H 4.35 0.63 1.07
C -2.47 1.02 1.58
H -3.03 -1.28 -1.86
C 1.35 -0.10 0.04
N 1.58 1.33 -0.14
SMILES: COC(=O)[C@H]1CN[C@H](NC[C@]23CCC[C@@H]2C[C@@H](O)C3)C1